Isomers (calculated, isolated molecules, 298.15 K):

C10H14O (±0.9 kJ/mol):

| isomer | relative enthalpy (kJ/mol) |
| --- | --- |
| C=C/C=C\OCC(=C)CC=C | 2 |
| C=C/C=C/OCC(=C)CC=C | 0 |

C12H15FO (±3 kJ/mol):

| isomer | relative enthalpy (kJ/mol) |
| --- | --- |
| CO[C@@H]1CC[C@H](c2ccc(F)cc2)C1 | 29 |
| OC[C@@H]1CC[C@H](c2ccc(F)cc2)C1 | 0 |

C11H14O2S (±1 kJ/mol):

| isomer | relative enthalpy (kJ/mol) |
| --- | --- |
| CC(=O)C[C@@H](c1ccccc1)[S@@](C)=O | 1 |
| CC(=O)C[C@@H](c1ccccc1)[S@](C)=O | 0 |

C7H9N5 (±2 kJ/mol):

| isomer | relative enthalpy (kJ/mol) |
| --- | --- |
| N#CC[C@@H](CN)c1cncnn1 | 215 |
| C[C@@H](c1c[nH]nn1)c1cc[nH]n1 | 200 |
| N#Cc1n[nH]c2c1C[C@@H](CN)N2 | 193 |
| C[C@@H](c1cn[nH]n1)c1cnc[nH]1 | 138 |
| CN(C)c1ncc2[nH]cnc2n1 | 65 |
| NCc1cc(N)nc2[nH]cnc12 | 0 |

C8H11NO4 (±2 kJ/mol):

| isomer | relative enthalpy (kJ/mol) |
| --- | --- |
| O=C(/C=C/[C@@H](O)C1CCC1)[N+](=O)[O-] | 551 |
| O=C(CC1CCC1)C(=O)C[N+](=O)[O-] | 513 |
| O=C(O)C[C@@H]1C=CCC[C@H]1[N+](=O)[O-] | 348 |
| N[C@@](O)(CC(=O)O)Cc1ccco1 | 111 |
| CC(=O)CCC(=O)/C=C(\O)C(N)=O | 78 |
| CC(=O)O[C@@H]1CCN(C=O)C(=O)C1 | 40 |
| CC(=O)[C@@H]1CCN(C(=O)O)C(=O)C1 | 7 |
| NC(=O)[C@@H]1C[C@@H](C(=O)O)CCC1=O | 0 |

C10H13NS (±0.9 kJ/mol):

| isomer | relative enthalpy (kJ/mol) |
| --- | --- |
| CSC/C=C\c1cccc(N)c1 | 8 |
| CSC/C=C/c1cccc(N)c1 | 0 |

C7H10O3S (±0.9 kJ/mol):

| isomer | relative enthalpy (kJ/mol) |
| --- | --- |
| CSCC(=O)/C=C/CC(=O)O | 1 |
| CSCC(=O)/C=C\CC(=O)O | 0 |

C11H12BNO3 (±3 kJ/mol):

| isomer | relative enthalpy (kJ/mol) |
| --- | --- |
| C#COB(O)c1cnc(COC)c2c1CC2 | 388 |
| COc1ccc(-c2ccc(B(O)O)[nH]2)cc1 | 0 |